Calculated conformers (gas phase, atoms numbered as in the SMILES, hydrogens last, from a machine-learned potential, ±0.4 kJ/mol)

CC(=O)[C@H]1C[C@H](S)CO1:

conformer,shape,relative energy (kJ/mol)
1,C1-C2-C4-C5 -147°; C5-C6-S7-H17 -65°,0.00
2,C1-C2-C4-C5 -169°; C5-C6-S7-H17 -57°,0.09
3,C1-C2-C4-C5 -142°; C5-C6-S7-H17 72°,0.85
4,C1-C2-C4-C5 -100°; C5-C6-S7-H17 62°,0.86
5,C1-C2-C4-C5 80°; C5-C6-S7-H17 -70°,4.35

OB(O)Oc1sncc1Cl:

conformer,shape,relative energy (kJ/mol)
1,H11-O1-B2-O3 180°; O1-B2-O3-H12 0°; O1-B2-O4-C5 180°; B2-O4-C5-S6 0°,0.00
2,H11-O1-B2-O3 -1°; O1-B2-O3-H12 179°; O1-B2-O4-C5 -7°; B2-O4-C5-S6 112°,4.18
3,H11-O1-B2-O3 1°; O1-B2-O3-H12 -177°; O1-B2-O4-C5 177°; B2-O4-C5-S6 115°,8.97
4,H11-O1-B2-O3 0°; O1-B2-O3-H12 0°; O1-B2-O4-C5 179°; B2-O4-C5-S6 1°,17.32
5,H11-O1-B2-O3 -3°; O1-B2-O3-H12 -1°; O1-B2-O4-C5 -9°; B2-O4-C5-S6 115°,19.50

c1cc2c(c3c1NCCC3)OC[C@H]2SCc1nnn[nH]1:

conformer,shape,relative energy (kJ/mol)
1,C12-C13-S14-C15 47°; C13-S14-C15-C16 76°; S14-C15-C16-N17 -161°,0.00
2,C12-C13-S14-C15 55°; C13-S14-C15-C16 101°; S14-C15-C16-N17 120°,3.12
3,C12-C13-S14-C15 77°; C13-S14-C15-C16 -90°; S14-C15-C16-N17 -105°,3.60
4,C12-C13-S14-C15 56°; C13-S14-C15-C16 97°; S14-C15-C16-N17 99°,4.08

SN1CCOCC1:

conformer,shape,relative energy (kJ/mol)
1,H8-S1-N2-C3 64°; S1 on N2 equatorial,0.00
2,H8-S1-N2-C3 -118°; S1 on N2 equatorial,10.70
3,H8-S1-N2-C3 66°; S1 on N2 axial,11.02
4,H8-S1-N2-C3 -117°; S1 on N2 axial,16.78